Distorted molecules: computed positions (bohr), relaxed positions (bohr), forces (hartree/bohr, ±0.00018) and work on the way back, half of force times distance (hartree); atoms in the order of the SMILES, hydrogens last

CSC=C=Cc1ccc(F)cc1

atom  x (bohr)  y (bohr)  z (bohr)  x0 (bohr)  y0 (bohr)  z0 (bohr)  Fx (hartree/bohr)  Fy (hartree/bohr)  Fz (hartree/bohr)  work (hartree)
C1    -1.505    5.571     -2.928    -1.505     5.571      -2.928     -0.0001            0.0003             0.0002             0.0000
S2    1.738     6.458     -3.379    1.738      6.458      -3.379     0.0000             0.0002             -0.0006            0.0000
C3    3.175     4.626     -1.014    3.175      4.626      -1.014     -0.0005            -0.0010            0.0010             0.0000
C4    1.997     3.131     0.563     1.997      3.131      0.563      0.0045             0.0128             -0.0008            0.0000
C5    0.767     1.591     2.075     0.767      1.591      2.075      0.0148             0.0352             -0.0075            0.0000
C6    0.339     -0.929    1.338     0.208      -1.073     1.514      -0.0716            -0.0751            0.0983             0.0187
C7    -1.113    -2.520    3.279     -1.113     -2.520     3.279      0.0253             0.0197             -0.0391            0.0000
C8    -1.680    -5.044    2.815     -1.680     -5.044     2.815      0.0019             0.0177             0.0076             0.0000
C9    -0.904    -6.093    0.555     -0.904     -6.093     0.555      0.0076             0.0004             -0.0154            0.0000
F10   -1.438    -8.530    0.084     -1.438     -8.530     0.084      -0.0004            0.0003             0.0009             0.0000
C11   0.407     -4.719    -1.247    0.407      -4.719     -1.247     -0.0079            -0.0126            0.0081             0.0000
C12   0.957     -2.206    -0.753    0.957      -2.206     -0.753     0.0243             0.0088             -0.0441            0.0000
H13   -1.745    3.549     -3.203    -1.745     3.549      -3.203     0.0000             -0.0002            -0.0001            0.0000
H14   -2.140    6.096     -1.045    -2.140     6.096      -1.045     0.0000             0.0000             -0.0001            0.0000
H15   -2.591    6.598     -4.337    -2.591     6.598      -4.337     0.0001             -0.0001            0.0001             0.0000
H16   5.210     4.835     -0.955    5.210      4.835      -0.955     0.0000             -0.0002            -0.0001            0.0000
H17   0.106     2.296     3.886     0.106      2.296      3.886      -0.0009            -0.0048            -0.0013            0.0000
H18   -1.703    -1.664    5.039     -1.703     -1.664     5.039      0.0010             0.0015             -0.0009            0.0000
H19   -2.698    -6.182    4.168     -2.698     -6.182     4.168      -0.0003            0.0000             0.0007             0.0000
H20   0.976     -5.621    -2.987    0.976      -5.621     -2.987     0.0001             0.0011             0.0005             0.0000
H21   1.985     -1.100    -2.132    1.985      -1.100     -2.132     0.0023             -0.0042            -0.0075            0.0000

Sum of the work: 0.0187 hartree. Energy above the relaxed shape: 0.0201 hartree

N=C(C[N+](=O)[O-])OCCN

atom  x (bohr)  y (bohr)  z (bohr)  x0 (bohr)  y0 (bohr)  z0 (bohr)  Fx (hartree/bohr)  Fy (hartree/bohr)  Fz (hartree/bohr)  work (hartree)
N1    -3.033    2.341     -0.248    -2.995     2.399      -0.328     -0.1163            0.1354             0.0392             0.0001
C2    -1.822    0.639     -0.856    -1.709     0.492      -0.955     0.1486             -0.1804            -0.0787            0.0256
C3    -1.977    -0.929    -3.340    -2.015     -1.246     -3.213     -0.0479            -0.1190            0.1291             0.0280
N4    -4.635    -1.266    -4.010    -4.674     -1.292     -4.114     -0.0581            0.0612             -0.0750            0.0042
O5    -5.863    -3.210    -3.863    -5.872     -3.234     -3.807     0.0253             0.0061             0.0150             0.0002
O6    -5.635    0.745     -5.115    -5.481     0.645      -5.085     0.0327             -0.0458            0.0394             0.0054
O7    0.531     -0.562    0.299     0.303      -0.307     0.360      -0.0628            0.0518             0.0071             0.0140
C8    1.129     1.003     2.481     1.009      1.247      2.480      -0.0371            0.0563             -0.0149            0.0091
C9    3.432     0.096     3.642     3.306      0.039      3.643      -0.0010            -0.1047            0.0024             0.0030
N10   5.500     0.088     1.838     5.410      0.103      1.866      -0.0714            -0.0091            -0.0983            0.0018
H11   -4.519    2.662     -1.587    -4.397     2.730      -1.595     0.0259             -0.0003            0.0255             0.0015
H12   -0.859    -0.350    -4.701    -0.869     -0.564     -4.776     0.0460             0.0325             -0.0714            -0.0010
H13   -1.486    -3.135    -2.666    -1.509     -3.164     -2.710     -0.0035            0.0627             -0.0219            -0.0004
H14   -0.596    1.212     3.806     -0.569     1.331      3.798      0.0298             -0.0102            -0.0194            -0.0001
H15   1.480     2.996     1.681     1.421      3.143      1.799      -0.0053            -0.0259            0.0134             -0.0010
H16   3.867     0.846     5.411     3.817      1.145      5.305      0.0133             0.0342             0.0201             0.0037
H17   2.909     -1.989    4.497     2.806      -1.865     4.289      0.0107             0.0342             -0.0264            0.0043
H18   5.158     -1.178    -0.035    5.023      -1.016     0.368      0.0035             0.0499             0.0801             0.0199
H19   7.011     -0.567    2.485     6.995      -0.585     2.678      0.0675             -0.0290            0.0346             0.0031

Sum of the work: 0.1214 hartree. Energy above the relaxed shape: 0.1298 hartree

C=C(C)COC(=O)/C=C/CC(=O)O

atom  x (bohr)  y (bohr)  z (bohr)  x0 (bohr)  y0 (bohr)  z0 (bohr)  Fx (hartree/bohr)  Fy (hartree/bohr)  Fz (hartree/bohr)  work (hartree)
C1    -2.875    -7.258    3.378     -3.215     -7.282     3.434      -0.1413            -0.1379            0.0020             0.0257
C2    -1.800    -5.190    3.438     -1.748     -5.236     3.561      0.1654             0.0386             0.0426             0.0060
C3    1.066     -5.444    4.468     0.899      -5.283     4.564      -0.1214            0.1089             0.0520             0.0214
C4    -2.549    -2.740    2.719     -2.739     -2.717     2.756      -0.0741            0.0804             0.0233             0.0084
O5    -1.218    -1.722    0.685     -1.110     -1.771     0.788      0.0325             0.0077             -0.0070            0.0012
C6    -1.555    0.749     0.184     -1.580     0.624      0.082      -0.0452            0.0238             0.0089             -0.0014
O7    -3.376    2.015     1.152     -3.226     1.912      0.991      0.0783             -0.0407            -0.0380            0.0110
C8    0.407     1.496     -1.831    0.189      1.420      -1.929     -0.0444            0.0597             0.0033             0.0024
C9    0.184     4.010     -2.727    0.146      3.783      -2.799     -0.0098            -0.0992            0.0138             0.0109
C10   1.772     4.751     -4.838    1.837      4.720      -4.847     0.0548             0.0087             0.0450             0.0014
C11   3.319     7.058     -3.765    3.212      7.104      -4.117     0.0527             -0.2799            -0.4913            0.0772
O12   2.868     8.135     -2.242    2.963      8.244      -2.170     -0.0967            0.2928             0.4495             0.0275
O13   4.567     7.950     -5.958    4.797      7.847      -5.969     -0.0106            -0.0542            -0.0048            0.0016
H14   -4.964    -7.038    2.704     -5.115     -7.176     2.689      0.0323             -0.0198            0.0095             -0.0011
H15   -2.358    -9.236    4.339     -2.554     -9.101     4.083      -0.0053            0.0527             -0.0294            0.0078
H16   1.484     -7.105    5.143     1.437      -7.181     5.145      0.0239             -0.0929            0.0240             0.0030
H17   0.971     -4.085    6.161     1.082      -4.023     6.186      0.0129             -0.0159            -0.0225            -0.0001
H18   2.036     -4.664    3.096     2.225      -4.625     3.133      0.0661             0.0310             -0.0627            0.0057
H19   -2.623    -1.167    4.393     -2.721     -1.366     4.313      0.0091             -0.0415            -0.0344            0.0051
H20   -4.528    -2.732    2.066     -4.661     -2.845     2.036      -0.0001            -0.0049            0.0077             0.0002
H21   1.627     0.013     -2.711    1.503      0.021      -2.629     -0.0107            0.0190             0.0149             0.0014
H22   -1.390    5.249     -2.147    -1.193     5.101      -1.985     0.0152             -0.0091            0.0045             0.0025
H23   3.197     3.527     -5.620    3.227      3.305      -5.402     0.0023             -0.0224            0.0119             0.0038
H24   0.761     5.131     -6.444    0.745      5.161      -6.544     -0.0281            0.0312             -0.0369            0.0025
H25   5.450     9.266     -5.322    5.597      9.377      -5.375     0.0423             0.0639             0.0141             0.0063

Sum of the work: 0.2306 hartree. Energy above the relaxed shape: 0.2210 hartree

O=C(O)CC(=O)/C=C/[C@H](O)c1cccs1

atom  x (bohr)  y (bohr)  z (bohr)  x0 (bohr)  y0 (bohr)  z0 (bohr)  Fx (hartree/bohr)  Fy (hartree/bohr)  Fz (hartree/bohr)  work (hartree)
O1    -0.235    -11.125   0.371     -0.267     -11.032    0.370      -0.0181            0.0478             0.0085             0.0025
C2    -0.174    -9.010    1.335     0.008      -9.022     1.386      0.0740             -0.0791            0.0417             0.0083
O3    1.107     -8.886    3.691     1.072      -8.794     3.651      -0.0339            0.0711             -0.0247            0.0044
C4    -0.759    -6.654    0.046     -0.862     -6.609     0.074      -0.0486            0.0309             0.0074             0.0033
C5    -0.569    -4.079    1.357     -0.547     -4.096     1.386      0.0279             -0.0165            0.0059             0.0005
O6    0.487     -3.810    3.396     0.392      -3.899     3.488      -0.0042            -0.0094            0.0080             0.0010
C7    -1.393    -1.888    -0.041    -1.441     -1.876     -0.049     -0.0198            -0.0066            -0.0367            0.0006
C8    -1.198    0.427     0.928     -1.213     0.445      0.913      0.0044             -0.0155            -0.0297            0.0001
C9    -1.897    2.653     -0.498    -2.006     2.805      -0.421     -0.0312            0.1040             0.0318             0.0108
O10   -3.154    2.211     -2.792    -3.196     2.127      -2.720     0.0076             -0.0352            0.0150             0.0019
C11   0.258     4.722     -0.779    0.205      4.538      -0.815     -0.0303            -0.1290            -0.0237            0.0131
C12   0.470     6.983     0.135     0.463      6.968      0.035      0.0449             0.0283             -0.0167            0.0005
C13   2.778     8.103     -0.638    2.798      8.080      -0.687     0.0171             0.0222             0.0017             -0.0001
C14   4.223     6.466     -2.013    4.257      6.466      -2.075     0.0387             0.0081             -0.0234            0.0014
S15   2.821     3.582     -2.419    2.824      3.599      -2.501     0.0015             0.0148             0.0009             0.0001
H16   1.092     -6.901    4.151     1.076      -7.000     4.113      0.0024             -0.0565            -0.0108            0.0030
H17   -2.765    -6.826    -0.440    -2.854     -6.848     -0.404     -0.0022            0.0010             -0.0029            0.0000
H18   0.104     -6.576    -1.757    0.114      -6.512     -1.743     0.0155             0.0000             -0.0172            0.0000
H19   -2.139    -2.211    -2.003    -2.270     -2.169     -1.892     0.0060             0.0072             0.0238             0.0011
H20   -0.337    0.717     2.696     -0.373     0.686      2.765      0.0060             0.0032             0.0211             0.0006
H21   -3.242    3.841     0.958     -3.335     3.815      0.810      0.0195             -0.0284            -0.0305            0.0017
H22   -3.426    3.714     -3.699    -3.336     3.625      -3.734     0.0011             0.0198             -0.0044            -0.0008
H23   -0.952    7.802     1.074     -0.971     7.911      1.138      -0.0473            0.0343             0.0378             0.0035
H24   3.329     10.070    -0.206    3.363      9.980      -0.211     -0.0032            -0.0162            -0.0039            0.0007
H25   6.074     6.795     -3.047    6.094      6.812      -2.878     -0.0278            -0.0005            0.0211             0.0015

Sum of the work: 0.0595 hartree. Energy above the relaxed shape: 0.0610 hartree